Electron affinities of radicals, computed (gas phase, 298.15 K, ±0.02 eV):

| radical | anion | electron affinity (eV) |
| --- | --- | --- |
| COC(=O)[C]1CCO1 | COC(=O)[C-]1CCO1 | 0.981 |